# Reaction thermochemistry, computed (gas phase, 298.15 K, ±3 kJ/mol)

{"reaction": "N#CC1CCCC(CN)O1 + methane, C = hydrogen cyanide, C#N + CC1CCCC(CN)O1", "type": "exchange of groups with methane", "heat_of_reaction_kj_per_mol": 19.8, "delta_g_kj_per_mol": 18.7, "log10_k": -3.3}
{"reaction": "N#CC1CCCC(CN)O1 + chlorine, ClCl = N#CC1OC(CN)CCC1Cl + hydrogen chloride, Cl", "type": "chlorination of a saturated carbon", "heat_of_reaction_kj_per_mol": -119.5, "delta_g_kj_per_mol": -117.0, "log10_k": 20.5}
{"reaction": "O=C(B(O)O)C(=O)c1ccco1 + nitric acid, O[N+](=O)[O-] = O=C(B(O)O)C(=O)c1cc([N+](=O)[O-])co1 + water, O", "type": "nitration of the aromatic ring with nitric acid", "heat_of_reaction_kj_per_mol": -101.2, "delta_g_kj_per_mol": -95.5, "log10_k": 16.7}
{"reaction": "O=C(B(O)O)C(=O)c1ccco1 + methane, C = 2-methylfuran, Cc1ccco1 + O=CC(=O)B(O)O", "type": "exchange of groups with methane", "heat_of_reaction_kj_per_mol": 40.3, "delta_g_kj_per_mol": 28.3, "log10_k": -5.0}
{"reaction": "CN(C)N1CC(S)CC1=O + chlorine, ClCl = CN(C)N1C(=O)CC(S)C1Cl + hydrogen chloride, Cl", "type": "chlorination of a saturated carbon", "heat_of_reaction_kj_per_mol": -141.1, "delta_g_kj_per_mol": -137.6, "log10_k": 24.1}
{"reaction": "CN(C)N1CC(S)CC1=O + chlorine, ClCl = CN(C)N1CC(S)(Cl)CC1=O + hydrogen chloride, Cl", "type": "chlorination of a saturated carbon", "heat_of_reaction_kj_per_mol": -118.8, "delta_g_kj_per_mol": -115.3, "log10_k": 20.2}